## Computed conformers (isolated molecules, atoms numbered as in the SMILES, hydrogens last, ±0.004 eV)

### c1cc(N2C[C@H]2[C@H]2CO2)ccn1

conformer: shape | relative energy (eV)
- 1: C2-C3-N4-C5 -55°; C5-C6-C7-C8 -172° | 0.000
- 2: C2-C3-N4-C5 46°; C5-C6-C7-C8 -58° | 0.061
- 3: C2-C3-N4-C5 40°; C5-C6-C7-C8 59° | 0.171

### c1cc(N2C[C@H]2[C@@H]2CO2)ccn1

- 1: C2-C3-N4-C5 50°; C5-C6-C7-C8 -126° | 0.000
- 2: C2-C3-N4-C5 127°; C5-C6-C7-C8 -6° | 0.037